**Proton affinities, calculated (isolated molecules, 298.15 K, ±2 kJ/mol)**

COC1CCCOC1

ion formed      atom  proton affinity (kJ/mol)
C[OH+]C1CCCOC1  O     844.5
COC1CCC[OH+]C1  O     830.5

CC(=O)N=CC(F)F

ion formed          atom  proton affinity (kJ/mol)
CC(=O)[NH+]=CC(F)F  N     838.6
CC(=[OH+])N=CC(F)F  O     821.0

CN(C)c1nc(F)c[nH]1

ion formed              atom  proton affinity (kJ/mol)
CN(C)c1[nH]cc(F)[nH+]1  N     949.8
C[NH+](C)c1nc(F)c[nH]1  N     882.4

COC(=O)c1ccc(Cl)c(C#N)c1

ion formed                    atom  proton affinity (kJ/mol)
COC(=O)c1ccc(Cl)c(C#[NH+])c1  N     805.1
COC(=[OH+])c1ccc(Cl)c(C#N)c1  O     803.3
C[OH+]C(=O)c1ccc(Cl)c(C#N)c1  O     713.0

O=C(Cc1ccc(Cl)cc1)C(O)[SiH3]

ion formed                        atom  proton affinity (kJ/mol)
OC([SiH3])C(=[OH+])Cc1ccc(Cl)cc1  O     850.2

C=Cc1oc(C2CC2)cc1N(C)C

ion formed                  atom  proton affinity (kJ/mol)
C=Cc1oc(C2CC2)cc1[NH+](C)C  N     947.4

CNc1cccc(C(C)(C)C)c1

ion formed                 atom  proton affinity (kJ/mol)
C[NH2+]c1cccc(C(C)(C)C)c1  N     925.1